Conformers, calculated (gas phase, atoms numbered as in the SMILES, hydrogens last, ±0.004 eV)

C=C[C@@H](CC(=O)O)C[C@H](C)C=C:

conformer  shape                                                                                      relative energy (eV)
1          C1-C2-C3-C4 118°; C2-C3-C4-C5 -170°; C3-C4-C5-O6 16°; C4-C5-O7-H19 -177°; C2-C3-C8-C9 63°  0.000
2          C1-C2-C3-C4 -12°; C2-C3-C4-C5 -166°; C3-C4-C5-O6 14°; C4-C5-O7-H19 -178°; C2-C3-C8-C9 61°  0.015
3          C1-C2-C3-C4 116°; C2-C3-C4-C5 -58°; C3-C4-C5-O6 120°; C4-C5-O7-H19 179°; C2-C3-C8-C9 65°   0.050
4          C1-C2-C3-C4 117°; C2-C3-C4-C5 -56°; C3-C4-C5-O6 119°; C4-C5-O7-H19 179°; C2-C3-C8-C9 180°  0.050
5          C1-C2-C3-C4 -8°; C2-C3-C4-C5 -67°; C3-C4-C5-O6 -41°; C4-C5-O7-H19 178°; C2-C3-C8-C9 173°   0.073

C=C[C@@H](C)C[C@@H](C=C)OC(F)(F)F:

conformer  shape                                                                                      relative energy (eV)
1          C1-C2-C3-C4 118°; C2-C3-C5-C6 61°; C3-C5-C6-C7 63°; C5-C6-C7-C8 -120°; C5-C6-O9-C10 129°   0.000
2          C1-C2-C3-C4 -4°; C2-C3-C5-C6 170°; C3-C5-C6-C7 178°; C5-C6-C7-C8 -116°; C5-C6-O9-C10 141°  0.031
3          C1-C2-C3-C4 122°; C2-C3-C5-C6 173°; C3-C5-C6-C7 174°; C5-C6-C7-C8 115°; C5-C6-O9-C10 135°  0.032
4          C1-C2-C3-C4 121°; C2-C3-C5-C6 65°; C3-C5-C6-C7 76°; C5-C6-C7-C8 3°; C5-C6-O9-C10 107°      0.063
5          C1-C2-C3-C4 121°; C2-C3-C5-C6 173°; C3-C5-C6-C7 177°; C5-C6-C7-C8 -6°; C5-C6-O9-C10 135°   0.068

C=C[C@@H](C)C[C@@H](C=C)SC:

conformer  shape                                                                                          relative energy (eV)
1          C1-C2-C3-C4 -10°; C2-C3-C5-C6 57°; C3-C5-C6-C7 58°; C5-C6-C7-C8 -130°; C5-C6-S9-C10 172°       0.000
2          C1-C2-C3-C4 -4°; C2-C3-C5-C6 177°; C3-C5-C6-C7 -180°; C5-C6-C7-C8 -127°; C5-C6-S9-C10 173°     0.001
3          C1-C2-C3-C4 -123°; C2-C3-C5-C6 -179°; C3-C5-C6-C7 -179°; C5-C6-C7-C8 -127°; C5-C6-S9-C10 173°  0.012
4          C1-C2-C3-C4 120°; C2-C3-C5-C6 178°; C3-C5-C6-C7 180°; C5-C6-C7-C8 9°; C5-C6-S9-C10 -59°        0.021
5          C1-C2-C3-C4 124°; C2-C3-C5-C6 -75°; C3-C5-C6-C7 66°; C5-C6-C7-C8 -134°; C5-C6-S9-C10 171°      0.063

C=C[C@@H](C)C[C@@H](C=C)[N+](=O)[O-]:

conformer  shape                                                                                       relative energy (eV)
1          C1-C2-C3-C4 118°; C2-C3-C5-C6 63°; C3-C5-C6-C7 67°; C5-C6-C7-C8 -123°; C5-C6-N9-O10 111°    0.000
2          C1-C2-C3-C4 -5°; C2-C3-C5-C6 174°; C3-C5-C6-C7 -176°; C5-C6-C7-C8 -121°; C5-C6-N9-O10 -63°  0.025
3          C1-C2-C3-C4 121°; C2-C3-C5-C6 65°; C3-C5-C6-C7 169°; C5-C6-C7-C8 -124°; C5-C6-N9-O10 -47°   0.042
4          C1-C2-C3-C4 -5°; C2-C3-C5-C6 -63°; C3-C5-C6-C7 166°; C5-C6-C7-C8 -124°; C5-C6-N9-O10 132°   0.065
5          C1-C2-C3-C4 -9°; C2-C3-C5-C6 59°; C3-C5-C6-C7 61°; C5-C6-C7-C8 -124°; C5-C6-N9-O10 111°     0.068

C=C[C@@H](C)C[C@H](C=C)c1ccc(C)cc1:

conformer  shape                                                                                      relative energy (eV)
1          C1-C2-C3-C4 116°; C2-C3-C5-C6 63°; C3-C5-C6-C7 -177°; C5-C6-C7-C8 -3°; C5-C6-C9-C10 65°    0.000
2          C1-C2-C3-C4 -9°; C2-C3-C5-C6 57°; C3-C5-C6-C7 178°; C5-C6-C7-C8 114°; C5-C6-C9-C10 55°     0.064
3          C1-C2-C3-C4 -112°; C2-C3-C5-C6 70°; C3-C5-C6-C7 -175°; C5-C6-C7-C8 115°; C5-C6-C9-C10 61°  0.067
4          C1-C2-C3-C4 121°; C2-C3-C5-C6 177°; C3-C5-C6-C7 -59°; C5-C6-C7-C8 121°; C5-C6-C9-C10 62°   0.068
5          C1-C2-C3-C4 -121°; C2-C3-C5-C6 174°; C3-C5-C6-C7 -59°; C5-C6-C7-C8 120°; C5-C6-C9-C10 62°  0.084